Conformers (calculated, isolated molecules, atoms numbered as in the SMILES, hydrogens last, from a machine-learned potential, ±0.1 kcal/mol)

C=C(S)/C=C/C1CC1:

conformer  shape                                                  ΔE (kcal/mol)
1          C1-C2-S3-H11 -2°; C1-C2-C4-C5 179°; C4-C5-C6-C7 -18°   0.00
2          C1-C2-S3-H11 140°; C1-C2-C4-C5 172°; C4-C5-C6-C7 -21°  0.06
3          C1-C2-S3-H11 147°; C1-C2-C4-C5 -43°; C4-C5-C6-C7 -16°  1.67
4          C1-C2-S3-H11 -146°; C1-C2-C4-C5 42°; C4-C5-C6-C7 39°   2.24
5          C1-C2-S3-H11 -9°; C1-C2-C4-C5 -41°; C4-C5-C6-C7 90°    2.61

C=C(S)/C=C\CF:

conformer  shape                                                    ΔE (kcal/mol)
1          C1-C2-S3-H10 -147°; C1-C2-C4-C5 48°; C4-C5-C6-F7 -94°    0.00
2          C1-C2-S3-H10 9°; C1-C2-C4-C5 48°; C4-C5-C6-F7 -95°       0.61
3          C1-C2-S3-H10 -150°; C1-C2-C4-C5 -161°; C4-C5-C6-F7 -91°  1.01
4          C1-C2-S3-H10 -1°; C1-C2-C4-C5 179°; C4-C5-C6-F7 175°     1.27
5          C1-C2-S3-H10 -144°; C1-C2-C4-C5 59°; C4-C5-C6-F7 19°     3.42

C=C(S)/C=C\CN:

conformer  shape                                                                        ΔE (kcal/mol)
1          C1-C2-S3-H10 -150°; C1-C2-C4-C5 50°; C4-C5-C6-N7 137°; C5-C6-N7-H15 175°     0.00
2          C1-C2-S3-H10 -153°; C1-C2-C4-C5 -167°; C4-C5-C6-N7 -81°; C5-C6-N7-H15 -168°  0.08
3          C1-C2-S3-H10 -149°; C1-C2-C4-C5 50°; C4-C5-C6-N7 131°; C5-C6-N7-H15 -56°     0.22
4          C1-C2-S3-H10 -151°; C1-C2-C4-C5 60°; C4-C5-C6-N7 -116°; C5-C6-N7-H15 -175°   0.59
5          C1-C2-S3-H10 9°; C1-C2-C4-C5 46°; C4-C5-C6-N7 139°; C5-C6-N7-H15 175°        0.62